**Enthalpies of isomers (computed, gas phase, 298.15 K)**

**C16H10F3N3O (±1 kcal/mol)**

isomer: ΔH relative to the lowest isomer listed (kcal/mol)
O=C(Nc1cnnc2ccccc12)c1cccc(C(F)(F)F)c1: 19.1
O=C(Nc1nccc2cccc(C(F)(F)F)c12)c1ccccn1: 0.0
O=C(Nc1ccccc1)c1cc2nc(C(F)F)cnc2cc1F: 11.2

**C16H16Cl2N2O3 (±0.3 kcal/mol)**

COC(=O)[C@](Cl)(Cc1cccc(NO)c1)[C@@H](Cl)c1ccccn1: 1.1
COC(=O)[C@](Cl)(Cc1cccc(NO)c1)[C@H](Cl)c1ccccn1: 0.0

**C7H15NO2 (±0.2 kcal/mol)**

CO[C@H](O)C[C@H]1CCCN1: 1.5
CO[C@H](O)C[C@@H]1CCCN1: 0.0

**C3H8N2 (±0.15 kcal/mol)**

C/N=C/CN: 0.0
C/N=C\CN: 5.0

**C9H10ClNO (±0.2 kcal/mol)**

O/N=C(/Cl)CCc1ccccc1: 2.3
O/N=C(\Cl)CCc1ccccc1: 0.0

**C13H13N5S2 (±0.3 kcal/mol)**

C(=N\[C@H]1c2ccccc2S[C@H]2SCC[C@@H]21)/c1nnn[nH]1: 0.5
C(=N/[C@H]1c2ccccc2S[C@H]2SCC[C@@H]21)/c1nnn[nH]1: 6.9
C(=N/[C@H]1c2ccccc2S[C@@H]2SCC[C@@H]21)/c1nnn[nH]1: 3.2
C(=N\[C@H]1c2ccccc2S[C@@H]2SCC[C@H]21)/c1nnn[nH]1: 0.0

**C6H7NO3 (±0.5 kcal/mol)**

C=C(/C=C/[N+](=O)[O-])[C@H]1CO1: 110.2
C#CCCC(=O)C[N+](=O)[O-]: 101.4
CC(=O)/N=C/C=C/C(=O)O: 0.9
NC(=O)CC(=C=O)[C@H]1CO1: 31.7
N#C[C@H]1COC(=O)[C@@H]1CO: 0.0

**C9H20FNSi (±0.2 kcal/mol)**

C[C@H]1NCCC[C@@]1(F)[Si](C)(C)C: 0.4
C[C@H]1NCCC[C@]1(F)[Si](C)(C)C: 0.0